Electron affinities of radicals (calculated, gas phase, 298.15 K, ±2 kJ/mol):

{"radical": "[O]B(O)C(Br)COC(F)(F)F", "anion": "[O-]B(O)C(Br)COC(F)(F)F", "electron_affinity_kj_per_mol": 376}